# Calculated conformers (gas phase, atoms numbered as in the SMILES, hydrogens last, from a machine-learned potential, ±0.1 kcal/mol)

## CS[C@]1(B(O)O)CC[C@@](Br)(B(O)O)CCS1

{"conformer": "1", "shape": "C1-S2-C3-B4 67°; S2-C3-B4-O5 37°; C3-B4-O5-H20 -6°; C3-B4-O6-H21 -178°; C8-C9-B11-O12 71°", "delta_e_kcal_per_mol": 0.00}
{"conformer": "2", "shape": "C1-S2-C3-B4 167°; S2-C3-B4-O5 150°; C3-B4-O5-H20 178°; C3-B4-O6-H21 5°; C8-C9-B11-O12 -130°", "delta_e_kcal_per_mol": 3.65}
{"conformer": "3", "shape": "C1-S2-C3-B4 71°; S2-C3-B4-O5 -94°; C3-B4-O5-H20 -5°; C3-B4-O6-H21 -177°; C8-C9-B11-O12 -120°", "delta_e_kcal_per_mol": 4.73}
{"conformer": "4", "shape": "C1-S2-C3-B4 66°; S2-C3-B4-O5 -142°; C3-B4-O5-H20 -1°; C3-B4-O6-H21 -6°; C8-C9-B11-O12 -24°", "delta_e_kcal_per_mol": 6.56}

## CS[C@]1(B(O)O)Cc2c(Nc3ccccc3)ccc(NC(C)=O)c21

{"conformer": "1", "shape": "C1-S2-C3-B4 -171°; S2-C3-B4-O5 -92°; C3-B4-O5-H28 1°; C3-B4-O6-H29 -178°; C8-C9-N10-C11 -47°; hydrogen bond N20-H···O6 2.19 Å", "delta_e_kcal_per_mol": 0.00}
{"conformer": "2", "shape": "C1-S2-C3-B4 -74°; S2-C3-B4-O5 -89°; C3-B4-O5-H28 1°; C3-B4-O6-H29 -178°; C8-C9-N10-C11 -45°; hydrogen bond N20-H···O6 2.10 Å", "delta_e_kcal_per_mol": 0.60}
{"conformer": "3", "shape": "C1-S2-C3-B4 63°; S2-C3-B4-O5 -101°; C3-B4-O5-H28 179°; C3-B4-O6-H29 -178°; C8-C9-N10-C11 -50°; hydrogen bond N20-H···O6 2.21 Å", "delta_e_kcal_per_mol": 4.13}
{"conformer": "4", "shape": "C1-S2-C3-B4 61°; S2-C3-B4-O5 -105°; C3-B4-O5-H28 -179°; C3-B4-O6-H29 -179°; C8-C9-N10-C11 165°; hydrogen bond N20-H···O6 2.24 Å", "delta_e_kcal_per_mol": 5.13}

## CS[C@@]1(Br)C[C@H](C(C)C)C1

{"conformer": "1", "shape": "C1-S2-C3-Br4 -64°; C5-C6-C7-C8 -170°", "delta_e_kcal_per_mol": 0.00}
{"conformer": "2", "shape": "C1-S2-C3-Br4 -64°; C5-C6-C7-C8 -51°", "delta_e_kcal_per_mol": 1.54}
{"conformer": "3", "shape": "C1-S2-C3-Br4 64°; C5-C6-C7-C8 -177°", "delta_e_kcal_per_mol": 1.54}
{"conformer": "4", "shape": "C1-S2-C3-Br4 180°; C5-C6-C7-C8 -170°", "delta_e_kcal_per_mol": 3.58}

## CS[C@@]1(Br)C[C@@H](C(C)C)C1

{"conformer": "1", "shape": "C1-S2-C3-Br4 -67°; C5-C6-C7-C8 171°", "delta_e_kcal_per_mol": 0.00}
{"conformer": "2", "shape": "C1-S2-C3-Br4 67°; C5-C6-C7-C8 -69°", "delta_e_kcal_per_mol": 1.55}
{"conformer": "3", "shape": "C1-S2-C3-Br4 -67°; C5-C6-C7-C8 -68°", "delta_e_kcal_per_mol": 1.56}
{"conformer": "4", "shape": "C1-S2-C3-Br4 179°; C5-C6-C7-C8 -66°", "delta_e_kcal_per_mol": 2.34}
{"conformer": "5", "shape": "C1-S2-C3-Br4 178°; C5-C6-C7-C8 176°", "delta_e_kcal_per_mol": 3.76}

## CS[C@]1(Br)C[C@H]2[C@@H]1[C@H]1CCN[C@@H]1N[C@H]2S(C)(=O)=O

{"conformer": "1", "shape": "C1-S2-C3-Br4 68°; N13-C14-S15-C16 -66°", "delta_e_kcal_per_mol": 0.00}
{"conformer": "2", "shape": "C1-S2-C3-Br4 67°; N13-C14-S15-C16 58°", "delta_e_kcal_per_mol": 0.57}
{"conformer": "3", "shape": "C1-S2-C3-Br4 -52°; N13-C14-S15-C16 -66°", "delta_e_kcal_per_mol": 0.87}
{"conformer": "4", "shape": "C1-S2-C3-Br4 70°; N13-C14-S15-C16 -52°", "delta_e_kcal_per_mol": 1.02}

## CS[C@]1(Br)C[C@H]2[C@@H]1[C@H]1CCN[C@@H]1N[C@@H]2S(C)(=O)=O

{"conformer": "1", "shape": "C1-S2-C3-Br4 64°; N13-C14-S15-C16 61°", "delta_e_kcal_per_mol": 0.00}
{"conformer": "2", "shape": "C1-S2-C3-Br4 65°; N13-C14-S15-C16 -61°", "delta_e_kcal_per_mol": 1.69}
{"conformer": "3", "shape": "C1-S2-C3-Br4 -59°; N13-C14-S15-C16 62°; C5 on C6 axial; C3 on C7 axial; C9 on C8 equatorial; N11 on C12 equatorial; S15 on C14 equatorial", "delta_e_kcal_per_mol": 2.07}
{"conformer": "4", "shape": "C1-S2-C3-Br4 -53°; N13-C14-S15-C16 52°", "delta_e_kcal_per_mol": 2.50}
{"conformer": "5", "shape": "C1-S2-C3-Br4 65°; N13-C14-S15-C16 62°", "delta_e_kcal_per_mol": 2.60}